## Calculated bond lengths and angles (gas phase, atoms numbered as in the SMILES, hydrogens last)

### CCc1cc(CO)cc(C(C)C)c1

{"bond": "C1-C2", "length_angstrom": 1.528}
{"bond": "C2-C3", "length_angstrom": 1.504}
{"bond": "C3:C4", "length_angstrom": 1.389}
{"bond": "C4:C5", "length_angstrom": 1.397}
{"bond": "C5-C6", "length_angstrom": 1.505}
{"bond": "C6-O7", "length_angstrom": 1.421}
{"bond": "C5:C8", "length_angstrom": 1.389}
{"bond": "C8:C9", "length_angstrom": 1.398}
{"bond": "C9-C10", "length_angstrom": 1.511}
{"bond": "C10-C11", "length_angstrom": 1.528}
{"bond": "C10-C12", "length_angstrom": 1.527}
{"bond": "C9:C13", "length_angstrom": 1.390}
{"bond": "C13:C3", "length_angstrom": 1.398}

{"angle": "C1-C2-C3", "value_degrees": 111.7}
{"angle": "C2-C3-C4", "value_degrees": 120.9}
{"angle": "C2-C3-C13", "value_degrees": 120.4}
{"angle": "C4-C3-C13", "value_degrees": 118.7}
{"angle": "C3-C4-C5", "value_degrees": 120.8}
{"angle": "C4-C5-C6", "value_degrees": 119.9}
{"angle": "C4-C5-C8", "value_degrees": 119.4}
{"angle": "C6-C5-C8", "value_degrees": 120.7}
{"angle": "C5-C6-O7", "value_degrees": 112.9}
{"angle": "C5-C8-C9", "value_degrees": 121.1}
{"angle": "C8-C9-C10", "value_degrees": 120.9}
{"angle": "C8-C9-C13", "value_degrees": 118.3}
{"angle": "C10-C9-C13", "value_degrees": 120.8}
{"angle": "C9-C10-C11", "value_degrees": 111.3}

### CCc1cc(Cl)cc(C(=O)OC)c1

{"bond": "C1-C2", "length_angstrom": 1.528}
{"bond": "C2-C3", "length_angstrom": 1.504}
{"bond": "C3:C4", "length_angstrom": 1.394}
{"bond": "C4:C5", "length_angstrom": 1.388}
{"bond": "C5-Cl6", "length_angstrom": 1.732}
{"bond": "C5:C7", "length_angstrom": 1.386}
{"bond": "C7:C8", "length_angstrom": 1.393}
{"bond": "C8-C9", "length_angstrom": 1.488}
{"bond": "C9=O10", "length_angstrom": 1.206}
{"bond": "C9-O11", "length_angstrom": 1.341}
{"bond": "O11-C12", "length_angstrom": 1.432}
{"bond": "C8:C13", "length_angstrom": 1.392}
{"bond": "C13:C3", "length_angstrom": 1.392}

{"angle": "C1-C2-C3", "value_degrees": 111.7}
{"angle": "C2-C3-C4", "value_degrees": 120.4}
{"angle": "C2-C3-C13", "value_degrees": 120.9}
{"angle": "C4-C3-C13", "value_degrees": 118.7}
{"angle": "C3-C4-C5", "value_degrees": 120.1}
{"angle": "C4-C5-Cl6", "value_degrees": 119.1}
{"angle": "C4-C5-C7", "value_degrees": 121.5}
{"angle": "Cl6-C5-C7", "value_degrees": 119.3}
{"angle": "C5-C7-C8", "value_degrees": 118.3}
{"angle": "C7-C8-C9", "value_degrees": 121.6}
{"angle": "C7-C8-C13", "value_degrees": 120.6}
{"angle": "C9-C8-C13", "value_degrees": 117.8}
{"angle": "C8-C9-O10", "value_degrees": 124.2}
{"angle": "C8-C9-O11", "value_degrees": 112.5}

### CCc1cc(F)cc(OC)c1

{"bond": "C1-C2", "length_angstrom": 1.528}
{"bond": "C2-C3", "length_angstrom": 1.504}
{"bond": "C3:C4", "length_angstrom": 1.400}
{"bond": "C4:C5", "length_angstrom": 1.376}
{"bond": "C5-F6", "length_angstrom": 1.345}
{"bond": "C5:C7", "length_angstrom": 1.388}
{"bond": "C7:C8", "length_angstrom": 1.391}
{"bond": "C8-O9", "length_angstrom": 1.357}
{"bond": "O9-C10", "length_angstrom": 1.415}
{"bond": "C8:C11", "length_angstrom": 1.397}
{"bond": "C11:C3", "length_angstrom": 1.386}

{"angle": "C1-C2-C3", "value_degrees": 111.8}
{"angle": "C2-C3-C4", "value_degrees": 119.8}
{"angle": "C2-C3-C11", "value_degrees": 120.6}
{"angle": "C4-C3-C11", "value_degrees": 119.5}
{"angle": "C3-C4-C5", "value_degrees": 118.3}
{"angle": "C4-C5-F6", "value_degrees": 118.9}
{"angle": "C4-C5-C7", "value_degrees": 123.6}
{"angle": "F6-C5-C7", "value_degrees": 117.5}
{"angle": "C5-C7-C8", "value_degrees": 117.4}
{"angle": "C7-C8-O9", "value_degrees": 123.8}
{"angle": "C7-C8-C11", "value_degrees": 120.4}
{"angle": "O9-C8-C11", "value_degrees": 115.8}
{"angle": "C8-O9-C10", "value_degrees": 116.9}
{"angle": "C8-C11-C3", "value_degrees": 120.7}

### CCc1cc(NC(C)=O)cc(C2CC2)c1

{"bond": "C1-C2", "length_angstrom": 1.528}
{"bond": "C2-C3", "length_angstrom": 1.505}
{"bond": "C3:C4", "length_angstrom": 1.396}
{"bond": "C4:C5", "length_angstrom": 1.392}
{"bond": "C5-N6", "length_angstrom": 1.407}
{"bond": "N6-C7", "length_angstrom": 1.370}
{"bond": "C7-C8", "length_angstrom": 1.511}
{"bond": "C7=O9", "length_angstrom": 1.215}
{"bond": "C5:C10", "length_angstrom": 1.397}
{"bond": "C10:C11", "length_angstrom": 1.389}
{"bond": "C11-C12", "length_angstrom": 1.483}
{"bond": "C12-C13", "length_angstrom": 1.508}
{"bond": "C13-C14", "length_angstrom": 1.497}
{"bond": "C11:C15", "length_angstrom": 1.397}
{"bond": "C15:C3", "length_angstrom": 1.390}
{"bond": "C14-C12", "length_angstrom": 1.508}

{"angle": "C1-C2-C3", "value_degrees": 111.6}
{"angle": "C2-C3-C4", "value_degrees": 119.5}
{"angle": "C2-C3-C15", "value_degrees": 120.4}
{"angle": "C4-C3-C15", "value_degrees": 120.1}
{"angle": "C3-C4-C5", "value_degrees": 119.4}
{"angle": "C4-C5-N6", "value_degrees": 123.3}
{"angle": "C4-C5-C10", "value_degrees": 120.0}
{"angle": "N6-C5-C10", "value_degrees": 116.7}
{"angle": "C5-N6-C7", "value_degrees": 128.9}
{"angle": "N6-C7-C8", "value_degrees": 113.8}
{"angle": "N6-C7-O9", "value_degrees": 124.1}
{"angle": "C8-C7-O9", "value_degrees": 122.1}
{"angle": "C5-C10-C11", "value_degrees": 121.0}
{"angle": "C10-C11-C12", "value_degrees": 119.4}

### CCc1cc(OC(C)=O)cc(C(=O)OC)c1

{"bond": "C1-C2", "length_angstrom": 1.528}
{"bond": "C2-C3", "length_angstrom": 1.504}
{"bond": "C3:C4", "length_angstrom": 1.394}
{"bond": "C4:C5", "length_angstrom": 1.387}
{"bond": "C5-O6", "length_angstrom": 1.392}
{"bond": "O6-C7", "length_angstrom": 1.364}
{"bond": "C7-C8", "length_angstrom": 1.498}
{"bond": "C7=O9", "length_angstrom": 1.198}
{"bond": "C5:C10", "length_angstrom": 1.383}
{"bond": "C10:C11", "length_angstrom": 1.394}
{"bond": "C11-C12", "length_angstrom": 1.487}
{"bond": "C12=O13", "length_angstrom": 1.206}
{"bond": "C12-O14", "length_angstrom": 1.342}
{"bond": "O14-C15", "length_angstrom": 1.431}
{"bond": "C11:C16", "length_angstrom": 1.392}
{"bond": "C16:C3", "length_angstrom": 1.392}

{"angle": "C1-C2-C3", "value_degrees": 111.4}
{"angle": "C2-C3-C4", "value_degrees": 120.3}
{"angle": "C2-C3-C16", "value_degrees": 120.8}
{"angle": "C4-C3-C16", "value_degrees": 118.8}
{"angle": "C3-C4-C5", "value_degrees": 119.9}
{"angle": "C4-C5-O6", "value_degrees": 121.1}
{"angle": "C4-C5-C10", "value_degrees": 121.8}
{"angle": "O6-C5-C10", "value_degrees": 117.1}
{"angle": "C5-O6-C7", "value_degrees": 117.8}
{"angle": "O6-C7-C8", "value_degrees": 109.9}
{"angle": "O6-C7-O9", "value_degrees": 123.9}
{"angle": "C8-C7-O9", "value_degrees": 126.2}
{"angle": "C5-C10-C11", "value_degrees": 118.4}
{"angle": "C10-C11-C12", "value_degrees": 121.7}

### CCc1cc(S(C)(=O)=O)cc(S(C)(=O)=O)c1

{"bond": "C1-C2", "length_angstrom": 1.528}
{"bond": "C2-C3", "length_angstrom": 1.503}
{"bond": "C3:C4", "length_angstrom": 1.395}
{"bond": "C4:C5", "length_angstrom": 1.390}
{"bond": "C5-S6", "length_angstrom": 1.769}
{"bond": "S6-C7", "length_angstrom": 1.766}
{"bond": "S6=O8", "length_angstrom": 1.432}
{"bond": "S6=O9", "length_angstrom": 1.433}
{"bond": "C5:C10", "length_angstrom": 1.389}
{"bond": "C10:C11", "length_angstrom": 1.389}
{"bond": "C11-S12", "length_angstrom": 1.769}
{"bond": "S12-C13", "length_angstrom": 1.766}
{"bond": "S12=O14", "length_angstrom": 1.433}
{"bond": "S12=O15", "length_angstrom": 1.432}
{"bond": "C11:C16", "length_angstrom": 1.391}
{"bond": "C16:C3", "length_angstrom": 1.395}

{"angle": "C1-C2-C3", "value_degrees": 111.7}
{"angle": "C2-C3-C4", "value_degrees": 120.8}
{"angle": "C2-C3-C16", "value_degrees": 120.8}
{"angle": "C4-C3-C16", "value_degrees": 118.4}
{"angle": "C3-C4-C5", "value_degrees": 120.4}
{"angle": "C4-C5-S6", "value_degrees": 119.4}
{"angle": "C4-C5-C10", "value_degrees": 121.6}
{"angle": "S6-C5-C10", "value_degrees": 119.0}
{"angle": "C5-S6-C7", "value_degrees": 103.3}
{"angle": "C5-S6-O8", "value_degrees": 107.8}
{"angle": "C5-S6-O9", "value_degrees": 107.7}
{"angle": "C7-S6-O8", "value_degrees": 107.8}
{"angle": "C7-S6-O9", "value_degrees": 108.0}
{"angle": "O8-S6-O9", "value_degrees": 120.9}